Enthalpies of homolysis, calculated (isolated molecules, 298.15 K, machine-learned potential, ±0.02 eV):

COC(=O)N1CCN=N1:

| bond | radicals formed | enthalpy of homolysis (eV) |
| --- | --- | --- |
| C-O | methyl radical ([CH3]) + [O]C(=O)N1CCN=N1 | 3.845 |
| C-O | methoxy radical (C[O]) + O=[C]N1CCN=N1 | 4.282 |
| C-N | CO[C]=O + C1CN=N[N]1 | 3.802 |
| C-H | [CH2]OC(=O)N1CCN=N1 + hydrogen atom ([H]) | 4.326 |
| C-H | COC(=O)N1[CH]CN=N1 + hydrogen atom ([H]) | 4.014 |
| C-H | COC(=O)N1C[CH]N=N1 + hydrogen atom ([H]) | 3.563 |

COCC1CN=NN1:

| bond | radicals formed | enthalpy of homolysis (eV) |
| --- | --- | --- |
| C-O | methyl radical ([CH3]) + [O]CC1CN=NN1 | 3.661 |
| C-O | methoxy radical (C[O]) + [CH2]C1CN=NN1 | 3.772 |
| C-C | [CH2]OC + [CH]1CN=NN1 | 3.455 |
| C-H | [CH2]OCC1CN=NN1 + hydrogen atom ([H]) | 4.203 |
| C-H | CO[CH]C1CN=NN1 + hydrogen atom ([H]) | 4.146 |
| C-H | COC[C]1CN=NN1 + hydrogen atom ([H]) | 3.997 |
| C-H | COCC1[CH]N=NN1 + hydrogen atom ([H]) | 3.631 |
| N-H | COCC1CN=N[N]1 + hydrogen atom ([H]) | 4.089 |